Calculated enthalpies of isomers of C8H17O2P (gas phase, 298.15 K, ±0.5 kcal/mol)

isomer: relative enthalpy (kcal/mol)
CC(C)CC(=O)OCP(C)C: 3.7
CC(C)COC(=O)CP(C)C: 0.0